## Computed deprotonation enthalpies (isolated molecules, 298.15 K, ±0.5 kcal/mol)

### Fc1ccc(-c2cc[nH]n2)cc1

| ion formed | atom | deprotonation enthalpy (kcal/mol) |
| --- | --- | --- |
| Fc1ccc(-c2cc[n-]n2)cc1 | N | 345.0 |

### CC(=O)OOCc1ccc(C(F)(F)F)cc1

| ion formed | atom | deprotonation enthalpy (kcal/mol) |
| --- | --- | --- |
| [CH2-]C(=O)OOCc1ccc(C(F)(F)F)cc1 | C | 358.2 |

### OCc1ccc2nc(O)[nH]c2c1

| ion formed | atom | deprotonation enthalpy (kcal/mol) |
| --- | --- | --- |
| [O-]c1nc2ccc(CO)cc2[nH]1 | O | 328.9 |
| OCc1ccc2nc(O)[n-]c2c1 | N | 334.7 |
| [O-]Cc1ccc2nc(O)[nH]c2c1 | O | 368.0 |

### SC1OCCCS1

| ion formed | atom | deprotonation enthalpy (kcal/mol) |
| --- | --- | --- |
| [S-]C1OCCCS1 | S | 342.2 |